## Conformers (computed, gas phase, atoms numbered as in the SMILES, hydrogens last, ±0.4 kJ/mol)

### CC(=O)O[C@@H](C)[S@@](C)=O

{"conformer": "1", "shape": "C1-C2-O4-C5 178°; C2-O4-C5-C6 166°; O4-C5-S7-C8 143°", "relative_energy_kj_per_mol": 0.00}
{"conformer": "2", "shape": "C1-C2-O4-C5 -177°; C2-O4-C5-C6 132°; O4-C5-S7-C8 71°", "relative_energy_kj_per_mol": 1.58}
{"conformer": "3", "shape": "C1-C2-O4-C5 166°; C2-O4-C5-C6 138°; O4-C5-S7-C8 -63°", "relative_energy_kj_per_mol": 3.69}
{"conformer": "4", "shape": "C1-C2-O4-C5 180°; C2-O4-C5-C6 89°; O4-C5-S7-C8 164°", "relative_energy_kj_per_mol": 6.22}
{"conformer": "5", "shape": "C1-C2-O4-C5 174°; C2-O4-C5-C6 -72°; O4-C5-S7-C8 41°", "relative_energy_kj_per_mol": 10.51}

### CC(=O)O[C@@H](C)[S@](C)=O

{"conformer": "1", "shape": "C1-C2-O4-C5 -179°; C2-O4-C5-C6 136°; O4-C5-S7-C8 50°", "relative_energy_kj_per_mol": 0.00}
{"conformer": "2", "shape": "C1-C2-O4-C5 -180°; C2-O4-C5-C6 145°; O4-C5-S7-C8 -65°", "relative_energy_kj_per_mol": 3.13}
{"conformer": "3", "shape": "C1-C2-O4-C5 179°; C2-O4-C5-C6 89°; O4-C5-S7-C8 -63°", "relative_energy_kj_per_mol": 3.27}
{"conformer": "4", "shape": "C1-C2-O4-C5 173°; C2-O4-C5-C6 97°; O4-C5-S7-C8 176°", "relative_energy_kj_per_mol": 7.44}
{"conformer": "5", "shape": "C1-C2-O4-C5 -173°; C2-O4-C5-C6 -71°; O4-C5-S7-C8 144°", "relative_energy_kj_per_mol": 15.01}

### CC(=O)O[C@@H](C)[SiH3]

{"conformer": "1", "shape": "C1-C2-O4-C5 179°; C2-O4-C5-C6 -86°", "relative_energy_kj_per_mol": 0.00}
{"conformer": "2", "shape": "C1-C2-O4-C5 -178°; C2-O4-C5-C6 84°", "relative_energy_kj_per_mol": 2.35}
{"conformer": "3", "shape": "C1-C2-O4-C5 -180°; C2-O4-C5-C6 151°", "relative_energy_kj_per_mol": 3.68}
{"conformer": "4", "shape": "C1-C2-O4-C5 8°; C2-O4-C5-C6 90°", "relative_energy_kj_per_mol": 34.49}
{"conformer": "5", "shape": "C1-C2-O4-C5 -5°; C2-O4-C5-C6 147°", "relative_energy_kj_per_mol": 35.85}

### CC(=O)O[C@@H](C)c1ccc([N+](=O)[O-])cc1

{"conformer": "1", "shape": "C1-C2-O4-C5 177°; C2-O4-C5-C6 161°; O4-C5-C7-C8 124°; C9-C10-N11-O12 180°", "relative_energy_kj_per_mol": 0.00}
{"conformer": "2", "shape": "C1-C2-O4-C5 179°; C2-O4-C5-C6 82°; O4-C5-C7-C8 -34°; C9-C10-N11-O12 -179°", "relative_energy_kj_per_mol": 1.60}
{"conformer": "3", "shape": "C1-C2-O4-C5 -178°; C2-O4-C5-C6 -69°; O4-C5-C7-C8 52°; C9-C10-N11-O12 0°", "relative_energy_kj_per_mol": 12.49}
{"conformer": "4", "shape": "C1-C2-O4-C5 -11°; C2-O4-C5-C6 164°; O4-C5-C7-C8 -30°; C9-C10-N11-O12 -2°", "relative_energy_kj_per_mol": 28.02}

### CC(=O)O[C@@H](C)c1ccco1

{"conformer": "1", "shape": "C1-C2-O4-C5 176°; C2-O4-C5-C6 156°; O4-C5-C7-C8 97°", "relative_energy_kj_per_mol": 0.00}
{"conformer": "2", "shape": "C1-C2-O4-C5 -179°; C2-O4-C5-C6 84°; O4-C5-C7-C8 111°", "relative_energy_kj_per_mol": 2.00}
{"conformer": "3", "shape": "C1-C2-O4-C5 180°; C2-O4-C5-C6 83°; O4-C5-C7-C8 -2°", "relative_energy_kj_per_mol": 4.11}
{"conformer": "4", "shape": "C1-C2-O4-C5 177°; C2-O4-C5-C6 154°; O4-C5-C7-C8 -19°", "relative_energy_kj_per_mol": 5.49}
{"conformer": "5", "shape": "C1-C2-O4-C5 -178°; C2-O4-C5-C6 -63°; O4-C5-C7-C8 -90°", "relative_energy_kj_per_mol": 11.98}

### CC(=O)O[C@@H](C=O)Cc1ccc(C)cc1

{"conformer": "1", "shape": "C1-C2-O4-C5 177°; C2-O4-C5-C6 73°; O4-C5-C6-O7 179°; O4-C5-C8-C9 66°; C5-C8-C9-C10 -92°", "relative_energy_kj_per_mol": 0.00}
{"conformer": "2", "shape": "C1-C2-O4-C5 179°; C2-O4-C5-C6 65°; O4-C5-C6-O7 -173°; O4-C5-C8-C9 -63°; C5-C8-C9-C10 87°", "relative_energy_kj_per_mol": 0.02}
{"conformer": "3", "shape": "C1-C2-O4-C5 -180°; C2-O4-C5-C6 65°; O4-C5-C6-O7 -174°; O4-C5-C8-C9 -62°; C5-C8-C9-C10 88°", "relative_energy_kj_per_mol": 0.14}
{"conformer": "4", "shape": "C1-C2-O4-C5 -177°; C2-O4-C5-C6 73°; O4-C5-C6-O7 8°; O4-C5-C8-C9 66°; C5-C8-C9-C10 91°", "relative_energy_kj_per_mol": 0.90}
{"conformer": "5", "shape": "C1-C2-O4-C5 -173°; C2-O4-C5-C6 69°; O4-C5-C6-O7 13°; O4-C5-C8-C9 178°; C5-C8-C9-C10 102°", "relative_energy_kj_per_mol": 1.72}